## Enthalpies of isomers (calculated, isolated molecules, 298.15 K)

### C11H10O2 (±2 kJ/mol)

isomer: relative enthalpy (kJ/mol)
OCc1cccc2ccc(O)cc12: 0
COc1ccc(-c2ccccc2)o1: 107
C=CCc1ccc(-c2ccco2)o1: 185

### C7H12BrNO (±0.8 kJ/mol)

C=CCC/N=C(\CBr)OC: 0
C=CCC/N=C(/CBr)OC: 15

### C6H10BNO4 (±0.9 kJ/mol)

NC(=O)[C@H]1CC[C@H](B(O)O)C1=O: 0
NC(=O)[C@H]1CC[C@@H](B(O)O)C1=O: 2

### C6H9BClF3O4 (±1 kJ/mol)

OB(O)[C@]1(Cl)COC[C@H](OC(F)(F)F)C1: 0
OB(O)[C@]1(Cl)COC[C@@H](OC(F)(F)F)C1: 4

### C12H12F3NO2 (±1.2 kJ/mol)

C/N=C(/CCC(=O)O)c1ccc(C(F)(F)F)cc1: 0
C/N=C(\CCC(=O)O)c1ccc(C(F)(F)F)cc1: 7

### C7H12O3 (±0.8 kJ/mol)

C/C=C/C(=O)OCCCO: 0
C/C=C\C(=O)OCCCO: 15

### C6H6BrN (±1.5 kJ/mol)

Nc1ccccc1Br: 0
Nc1cccc(Br)c1: 4
Nc1ccc(Br)cc1: 6
Cc1ncccc1Br: 19
Cc1ccncc1Br: 23
Cc1cnccc1Br: 23
Cc1cncc(Br)c1: 29
C=Cc1ccc(Br)[nH]1: 92

### C7H5F3O2 (±0.9 kJ/mol)

C#CCC(=O)/C=C/OC(F)(F)F: 0
C#CCC(=O)/C=C\OC(F)(F)F: 9